## Enthalpies of isomers, computed (isolated molecules, 298.15 K)

### C10H11FO2 (±2 kJ/mol)

isomer: relative enthalpy (kJ/mol)
O=C(O)CCc1cccc(CF)c1: 0
COC(=O)c1cc(CF)ccc1C: 40

### C5H8ClNO3 (±0.8 kJ/mol)

O=[N+]([O-])CC[C@H](Cl)[C@H]1CO1: 0
O=[N+]([O-])CC[C@H](Cl)[C@@H]1CO1: 1

### C11H12F7NO3 (±1.3 kJ/mol)

C[C@]1(C(=O)C(F)(F)F)[C@H](C(F)(F)F)O[C@]2(F)CCC[C@@]21NO: 0
C[C@]1(C(=O)C(F)(F)F)[C@H](C(F)(F)F)O[C@@]2(F)CCC[C@]21NO: 5
C[C@]1(C(=O)C(F)(F)F)[C@H](C(F)(F)F)O[C@]2(F)CCC[C@]21NO: 52
C[C@]1(C(=O)C(F)(F)F)[C@@H](C(F)(F)F)O[C@]2(F)CCC[C@]21NO: 74

### C6H8O6S (±2 kJ/mol)

CS(=O)(=O)[C@H]1C(=O)OC[C@@H]1C(=O)O: 0
CS(=O)(=O)[C@H]1C[C@H](C(=O)O)OC1=O: 5
C[S@](=O)CC(=O)OC(=O)CC(=O)O: 30
CS(=O)(=O)CC(=O)OC(=O)CC=O: 83

### C12H12N2 (±3 kJ/mol)

CC(C)c1cccc2cc(C#N)[nH]c12: 0
C#Cc1cc2cccc(N(C)C)c2[nH]1: 194

### C11H7N3OS (±1.1 kJ/mol)

C(#Cc1ccccc1)O/N=C/c1nncs1: 0
C(#Cc1ccccc1)O/N=C\c1nncs1: 1

### C10H13NO3S (±3 kJ/mol)

CS(=O)(=O)C/C(O)=C/c1ccc(N)cc1: 0
CS(=O)(=O)C[C@H](CC=O)c1ccncc1: 30
C=Cc1cc(CCO)ccc1S(N)(=O)=O: 44
CS(=O)(=O)/C=C/[C@H](O)c1ccc(N)cc1: 49
C=C[C@H](N/C=C\c1ccco1)S(C)(=O)=O: 167

### C8H9NO3 (±2 kJ/mol)

CN(C(=O)O)c1ccc(O)cc1: 0
CCOc1cc(C(=O)O)ccn1: 15
CCOc1cncc(C(=O)O)c1: 45
COc1ccc(C)c([N+](=O)[O-])c1: 351